Calculated positions (Å), a relaxed molecule. Atoms in no particular order

atom x y z
C1 -1.802 -1.672 0.082
H2 0.866 -2.997 -0.878
H3 -3.746 -1.637 0.935
H4 2.633 1.923 1.180
H5 1.283 -1.063 1.222
C6 -3.243 -1.277 0.046
P7 0.407 1.081 0.556
H8 2.346 -0.314 0.016
C9 0.775 1.919 -1.037
O10 -1.144 -1.360 -1.050
Si11 0.528 -1.574 -1.030
H12 1.668 1.455 2.595
H13 0.484 2.966 -0.961
H14 -3.713 -1.671 -0.851
H15 0.914 -1.117 -2.375
C16 1.634 1.937 1.619
H17 1.834 1.863 -1.293
H18 -3.298 -0.190 0.001
C19 1.301 -0.509 0.282
H20 1.324 2.972 1.766
H21 0.191 1.469 -1.839
O22 -1.242 -2.201 1.012

SMILES: CC(=O)O[SiH2]CP(C)C